Computed proton affinities (isolated molecules, 298.15 K, from a machine-learned potential, ±0.03 eV)

CC12CNNC1CC(CCCC1CCC1)N2

ion formed: atom; proton affinity (eV)
- CC12CNNC1CC(CCCC1CCC1)[NH2+]2: N; 10.028
- CC12C[NH2+]NC1CC(CCCC1CCC1)N2: N; 9.909
- CC12CN[NH2+]C1CC(CCCC1CCC1)N2: N; 9.849

CC12NCC1CCS2

- CC12[NH2+]CC1CCS2: N; 9.900
- CC12NCC1CC[SH+]2: S; 8.972

CC12NCCC1C(S(N)(=O)=O)N([Si](C)(C)C)CS2

- CC12[NH2+]CCC1C(S(N)(=O)=O)N([Si](C)(C)C)CS2: N; 10.214
- CC12NCCC1C(S(N)(=O)=O)[NH+]([Si](C)(C)C)CS2: N; 9.731
- CC12NCCC1C(S(N)(=O)=[OH+])N([Si](C)(C)C)CS2: O; 9.168

CC1C(C#Cc2ncoc2O)CC1(Cl)P(C)C

- CC1C(C#Cc2ncoc2O)CC1(Cl)[PH+](C)C: P; 9.811
- CC1C(C#Cc2[nH+]coc2O)CC1(Cl)P(C)C: N; 9.427
- CC1C(C#Cc2ncoc2[OH2+])CC1(Cl)P(C)C: O; 7.621